## Geometry and vibrations of CS(=O)(=O)[C@@H]1COC1=O, C4H6O4S (calculated, isolated molecules, Å, at the energy minimum)

Frequencies (harmonic, cm-1): 65, 125, 131, 194, 230, 276, 304, 355, 478, 493, 548, 620, 747, 758, 814, 926, 961, 968, 987, 1014, 1084, 1139, 1171, 1178, 1194, 1262, 1358, 1361, 1387, 1459, 1464, 1514, 1904, 3060, 3113, 3141, 3169, 3176, 3189
Zero-point energy: 283 kJ/mol
Entropy at 298.15 K (vibrations below 60 cm^-1 counted as 60): 386.4 J/(mol K)
Rotational constants (GHz): 2.493, 1.238, 1.016

15
CS(=O)(=O)[C@@H]1COC1=O
C 1.6582 0.9183 0.9356
S 0.2025 -0.0466 1.1523
O -0.5899 0.5152 2.2033
O 0.5660 -1.4314 1.1821
C -0.6738 0.2223 -0.3770
C -1.7023 -0.8629 -0.7013
O -0.9169 -1.2552 -1.8759
C 0.0355 -0.3234 -1.6158
O 1.0385 -0.0935 -2.2049
H 1.3815 1.9668 0.8677
H 2.2627 0.7412 1.8223
H 2.1720 0.5803 0.0395
H -0.9985 1.2567 -0.4396
H -1.7531 -1.6822 0.0079
H -2.6823 -0.5058 -0.9961